Calculated conformers (isolated molecules, atoms numbered as in the SMILES, hydrogens last, machine-learned potential, ±0.4 kJ/mol):

C#CC/C=C\[N+](=O)[O-]:

conformer,shape,relative energy (kJ/mol)
1,C2-C3-C4-C5 177°; C4-C5-N6-O7 3°,0.0
2,C2-C3-C4-C5 167°; C4-C5-N6-O7 12°,0.2

C#CC/C=C/[SiH3]:

conformer,shape,relative energy (kJ/mol)
1,C2-C3-C4-C5 0°,0.0
2,C2-C3-C4-C5 125°,3.4

C#CC/C=C/[Si](C)(C)C:

conformer,shape,relative energy (kJ/mol)
1,C2-C3-C4-C5 125°; C4-C5-Si6-C7 120°,0.0
2,C2-C3-C4-C5 0°; C4-C5-Si6-C7 60°,2.5
3,C2-C3-C4-C5 -127°; C4-C5-Si6-C7 65°,5.0

C#CC/C=C/c1ccc(F)cc1:

conformer,shape,relative energy (kJ/mol)
1,C2-C3-C4-C5 -1°; C4-C5-C6-C7 13°,0.0
2,C2-C3-C4-C5 123°; C4-C5-C6-C7 13°,2.5
3,C2-C3-C4-C5 124°; C4-C5-C6-C7 -8°,2.5

C(=C/C1CC1)/c1ccccc1:

conformer,shape,relative energy (kJ/mol)
1,C1-C2-C3-C4 161°; C2-C1-C6-C7 37°,0.0
2,C1-C2-C3-C4 48°; C2-C1-C6-C7 -150°,6.2

C(=C/C1CC1)/c1ccco1:

conformer,shape,relative energy (kJ/mol)
1,C1-C2-C3-C4 146°; C2-C1-C6-C7 178°,0.0
2,C1-C2-C3-C4 162°; C2-C1-C6-C7 25°,3.0
3,C1-C2-C3-C4 -37°; C2-C1-C6-C7 180°,17.8
4,C1-C2-C3-C4 -20°; C2-C1-C6-C7 -75°,26.2